# Computed geometry and vibrations (gas phase, Å, at the energy minimum)

## CSCNC(=O)NCF, C4H9FN2OS

18
CSCNC(=O)NCF
S -2.245 1.889 -0.386
H -3.573 0.324 0.768
H -0.432 2.447 -1.765
N 1.559 -0.476 0.802
H 1.492 -2.494 0.508
H 2.529 -1.940 1.872
H 0.576 1.726 0.399
H -1.864 -0.116 0.905
C -0.697 1.528 -1.246
H -2.747 -0.459 -0.599
C -2.635 0.240 0.225
F 3.313 -1.789 0.044
C 0.685 -0.209 -0.245
H 2.089 0.298 1.165
C 2.187 -1.741 0.861
O 0.229 -1.082 -0.954
H -0.847 0.734 -1.973
N 0.382 1.121 -0.381

Frequencies (harmonic, cm-1): 48, 49, 80, 97, 120, 179, 208, 275, 325, 355, 440, 473, 537, 598, 694, 714, 762, 779, 866, 969, 979, 1010, 1046, 1086, 1144, 1217, 1240, 1281, 1317, 1335, 1366, 1434, 1464, 1475, 1487, 1505, 1526, 1563, 1782, 3052, 3082, 3104, 3143, 3151, 3154, 3181, 3615, 3624
Zero-point energy: 90.0 kcal/mol
Entropy at 298.15 K (vibrations below 60 cm^-1 counted as 60): 432.5 J/(mol K)
Rotational constants (GHz): 3.676, 0.577, 0.553

## CSCNC(=O)NCN(C)C, C6H15N3OS

26
CSCNC(=O)NCN(C)C
N 1.070 1.400 0.380
O -1.427 -0.947 -2.271
N -1.303 -0.166 -0.128
H 2.169 2.939 -0.586
H 1.467 -0.587 0.020
H -3.157 -0.047 0.815
H 0.767 -0.020 -2.519
C -2.525 -0.773 0.308
H -3.041 -1.147 -0.572
C 1.146 2.708 -0.253
H -0.767 0.434 0.486
C 1.397 0.339 -0.559
H -0.530 -2.853 0.028
H -1.206 -4.162 1.012
H 3.010 1.474 1.253
H 1.853 0.361 2.016
H 2.369 0.514 -1.041
N 0.413 0.232 -1.613
S -2.293 -2.123 1.496
H 0.482 2.736 -1.113
H 1.683 2.105 2.243
C 1.956 1.330 1.530
C -0.829 -0.352 -1.390
H 0.835 3.469 0.459
C -1.449 -3.288 0.414
H -2.090 -3.579 -0.415

Frequencies (harmonic, cm-1): 27, 44, 70, 74, 97, 114, 163, 214, 240, 250, 276, 289, 318, 363, 393, 411, 462, 541, 621, 674, 710, 722, 762, 792, 844, 868, 960, 975, 1020, 1048, 1062, 1070, 1123, 1138, 1186, 1202, 1247, 1280, 1293, 1312, 1328, 1352, 1362, 1428, 1441, 1454, 1465, 1474, 1483, 1486, 1494, 1500, 1512, 1513, 1522, 1594, 1762, 2955, 2958, 2966, 3030, 3047, 3074, 3083, 3095, 3131, 3135, 3143, 3148, 3150, 3502, 3635
Zero-point energy: 140.8 kcal/mol
Entropy at 298.15 K (vibrations below 60 cm^-1 counted as 60): 487.2 J/(mol K)
Rotational constants (GHz): 1.381, 0.536, 0.455

## CSCNC(=O)NCS, C4H10N2OS2

19
CSCNC(=O)NCS
C -0.034 -0.628 2.370
S -1.730 -0.023 2.407
H -1.998 -1.313 0.389
H 0.351 -0.544 3.383
H 2.127 1.317 -2.690
H 2.372 -0.957 -0.380
H -3.231 -0.056 0.603
H -1.471 1.538 -0.105
H 0.585 -0.027 1.706
O -0.107 -1.161 -0.987
C -0.345 0.032 -0.915
N -1.428 0.545 -0.252
H -0.006 -1.668 2.054
C -2.168 -0.278 0.670
C 1.706 0.534 -2.066
H 0.425 1.903 -1.164
H 1.547 -0.355 -2.664
S 2.968 0.164 -0.803
N 0.436 0.976 -1.554

Frequencies (harmonic, cm-1): 40, 51, 89, 98, 107, 183, 209, 255, 292, 320, 341, 397, 432, 535, 550, 670, 696, 711, 760, 779, 796, 880, 968, 979, 1036, 1068, 1080, 1188, 1222, 1279, 1298, 1329, 1338, 1366, 1462, 1465, 1475, 1489, 1518, 1560, 1755, 2704, 3047, 3083, 3106, 3137, 3151, 3153, 3176, 3610, 3630
Zero-point energy: 94.1 kcal/mol
Entropy at 298.15 K (vibrations below 60 cm^-1 counted as 60): 446.4 J/(mol K)
Rotational constants (GHz): 2.037, 0.614, 0.525

## N#CCNC(=O)NCC(N)=O, C5H8N4O2

19
N#CCNC(=O)NCC(N)=O
C 2.091 -1.439 1.098
N 0.923 0.628 0.381
N 1.200 -2.393 0.744
H 1.580 1.092 -0.222
N -3.621 2.561 -0.428
H 1.553 -3.259 0.380
C -0.300 0.310 -0.126
H 2.236 0.486 1.978
H 0.650 -0.275 2.215
H -0.222 1.919 -1.375
H -2.076 1.143 -2.771
H 0.220 -2.165 0.675
H -2.352 -0.110 -1.555
O -1.030 -0.540 0.362
C -2.934 1.818 -0.986
C 1.461 -0.111 1.509
C -2.022 0.914 -1.709
O 3.297 -1.597 1.091
N -0.653 1.017 -1.261

Frequencies (harmonic, cm-1): 29, 37, 53, 79, 146, 212, 233, 276, 313, 342, 378, 416, 435, 471, 518, 550, 609, 664, 707, 767, 781, 888, 898, 916, 1005, 1062, 1082, 1147, 1196, 1244, 1292, 1314, 1360, 1388, 1411, 1463, 1476, 1518, 1579, 1632, 1747, 1770, 2296, 3092, 3094, 3151, 3161, 3547, 3616, 3637, 3708
Zero-point energy: 92.5 kcal/mol
Entropy at 298.15 K (vibrations below 60 cm^-1 counted as 60): 446.6 J/(mol K)
Rotational constants (GHz): 3.353, 0.471, 0.459

## N#CCNC(=O)NCC1CC1, C7H11N3O

22
N#CCNC(=O)NCC1CC1
H 0.824 0.353 3.784
C 1.117 -0.747 1.886
C -2.297 -0.562 -3.664
O -2.101 0.491 -0.552
N -2.711 -1.581 -4.019
N -0.623 0.561 -2.295
C 1.472 -0.353 3.287
H 3.290 -0.256 2.008
C 2.299 0.151 2.136
H 0.159 0.027 -2.636
H 1.903 -1.105 3.929
C -0.108 -0.156 1.258
H 2.195 1.194 1.872
H -2.490 1.305 -2.742
H -0.299 0.835 1.681
C -0.970 0.330 -0.965
H -1.367 1.257 -4.107
H -0.989 -0.764 1.452
H 1.002 0.143 -0.499
H 1.337 -1.766 1.597
N 0.072 -0.078 -0.184
C -1.714 0.720 -3.228

Frequencies (harmonic, cm-1): 25, 35, 69, 76, 111, 176, 233, 253, 293, 324, 350, 387, 432, 513, 544, 619, 728, 775, 787, 823, 842, 913, 915, 939, 967, 1032, 1053, 1073, 1082, 1106, 1143, 1188, 1195, 1206, 1225, 1240, 1288, 1306, 1358, 1386, 1442, 1461, 1474, 1506, 1518, 1525, 1558, 1773, 2293, 3019, 3092, 3110, 3140, 3149, 3152, 3170, 3230, 3246, 3610, 3617
Zero-point energy: 114.5 kcal/mol
Entropy at 298.15 K (vibrations below 60 cm^-1 counted as 60): 451.0 J/(mol K)
Rotational constants (GHz): 3.422, 0.400, 0.398

## N#CCNC(=O)NCCc1ccccc1, C11H13N3O

28
N#CCNC(=O)NCCc1ccccc1
C 0.009 -0.669 2.300
N -0.934 -1.226 -3.341
H -2.495 0.245 -0.495
C -1.605 -1.252 0.584
C -1.754 -1.403 -2.545
H 2.136 -0.902 2.173
C 1.137 0.202 -0.808
C 1.493 0.330 0.535
H -2.812 -2.597 -1.188
H 0.950 1.156 -2.715
H 0.120 0.132 3.029
C -2.785 -1.557 -1.501
H -0.199 -1.591 2.837
H 2.241 1.680 2.028
H 1.240 -1.753 0.916
H 0.789 -0.753 -1.179
C 1.232 1.283 -1.679
H -1.241 0.630 1.237
O -1.292 -2.427 0.598
C 1.297 -0.823 1.479
H -3.751 -1.292 -1.924
N -1.155 -0.339 1.493
C 2.055 2.649 0.123
C 1.953 1.567 0.990
C 1.691 2.511 -1.214
H 1.773 3.352 -1.887
H 2.424 3.598 0.488
N -2.519 -0.748 -0.336

Frequencies (harmonic, cm-1): 22, 32, 57, 69, 73, 111, 122, 220, 234, 255, 306, 345, 354, 401, 414, 419, 480, 502, 568, 587, 613, 628, 702, 719, 766, 780, 786, 863, 871, 908, 923, 941, 967, 995, 1014, 1019, 1031, 1047, 1071, 1090, 1112, 1171, 1192, 1198, 1220, 1235, 1244, 1291, 1310, 1331, 1357, 1374, 1382, 1398, 1462, 1483, 1485, 1498, 1527, 1532, 1564, 1630, 1652, 1768, 2291, 3053, 3072, 3093, 3112, 3132, 3150, 3163, 3178, 3185, 3195, 3206, 3612, 3622
Zero-point energy: 144.1 kcal/mol
Entropy at 298.15 K (vibrations below 60 cm^-1 counted as 60): 503.0 J/(mol K)
Rotational constants (GHz): 0.839, 0.488, 0.353